Relaxed molecules, calculated positions (Å). Atoms in the order of the SMILES, hydrogens last

atom  x (Å)   y (Å)   z (Å)
F1    -1.671  2.446   1.877
C2    -1.475  2.348   0.536
F3    -0.726  3.427   0.179
C4    -0.784  1.081   0.187
C5    -1.256  0.113   -0.655
C6    -0.355  -0.975  -0.778
C7    0.790   -0.823  -0.030
Si8   2.205   -2.020  0.079
S9    0.752   0.667   0.825
H10   -2.442  2.427   0.042
H11   -2.208  0.180   -1.159
H12   -0.541  -1.842  -1.394
H13   3.454   -1.390  -0.383
H14   1.864   -3.159  -0.792
H15   2.392   -2.482  1.465

Bonds of each atom but hydrogen, with their lengths:
F1: C2 1.359
C2: F1 1.359, F3 1.361, C4 1.485, H10 1.089
F3: C2 1.361
C4: C2 1.485, C5 1.367, S9 1.714
C5: C4 1.367, C6 1.418, H11 1.079
C6: C5 1.418, C7 1.376, H12 1.080
C7: C6 1.376, Si8 1.857, S9 1.718
Si8: C7 1.857, H13 1.473, H14 1.474, H15 1.473
S9: C4 1.714, C7 1.718

Aromatic bonds: C4:C5, C4:S9, C5:C6, C6:C7, C7:S9

SMILES: FC(F)c1ccc([SiH3])s1

---

atom  x (Å)   y (Å)   z (Å)
C1    1.733   -1.327  -2.903
N2    0.751   -0.699  -2.039
C3    -0.084  -1.712  -1.419
C4    1.421   0.112   -1.030
C5    0.455   0.967   -0.273
C6    0.323   0.942   1.052
C7    -0.633  1.821   1.800
C8    -1.587  0.999   2.621
O9    -1.314  0.043   3.304
O10   -2.842  1.474   2.516
O11   -3.742  0.699   3.329
H12   1.223   -1.917  -3.662
H13   2.331   -0.566  -3.400
H14   2.411   -1.995  -2.347
H15   -0.590  -2.286  -2.194
H16   -0.838  -1.244  -0.789
H17   0.502   -2.407  -0.798
H18   1.996   -0.513  -0.326
H19   2.133   0.755   -1.552
H20   -0.160  1.634   -0.867
H21   0.916   0.257   1.646
H22   -1.191  2.468   1.127
H23   -0.096  2.456   2.510
H24   -3.115  0.041   3.696

Bonds of each atom but hydrogen, with their lengths:
C1: N2 1.451, H12 1.088, H13 1.088, H14 1.102
N2: C1 1.451, C3 1.452, C4 1.458
C3: N2 1.452, H15 1.089, H16 1.088, H17 1.101
C4: N2 1.458, C5 1.496, H18 1.103, H19 1.092
C5: C4 1.496, C6 1.332, H20 1.084
C6: C5 1.332, C7 1.499, H21 1.083
C7: C6 1.499, C8 1.503, H22 1.088, H23 1.093
C8: C7 1.503, O9 1.206, O10 1.346
O9: C8 1.206
O10: C8 1.346, O11 1.439
O11: O10 1.439, H24 0.980

Double bonds: C5=C6, C8=O9

C5=C6 E: C4 and C7 on opposite sides

SMILES: CN(C)C/C=C/CC(=O)OO

---

atom  x (Å)   y (Å)   z (Å)
C1    2.430   1.057   2.417
C2    1.695   0.543   1.265
C3    1.101   0.096   0.315
C4    0.351   -0.423  -0.834
C5    -0.204  0.700   -1.742
C6    -1.626  0.973   -1.223
C7    -1.997  -0.331  -0.579
C8    -0.922  -1.105  -0.376
C9    -0.960  -2.424  0.256
O10   0.016   -3.123  0.421
H11   3.499   1.078   2.213
H12   2.111   2.069   2.661
H13   2.262   0.428   3.289
H14   0.991   -1.112  -1.386
H15   -0.264  0.320   -2.763
H16   0.434   1.580   -1.739
H17   -1.637  1.768   -0.472
H18   -2.314  1.268   -2.013
H19   -3.002  -0.596  -0.280
H20   -1.963  -2.763  0.573

Bonds of each atom but hydrogen, with their lengths:
C1: C2 1.460, H11 1.088, H12 1.089, H13 1.088
C2: C1 1.460, C3 1.206
C3: C2 1.206, C4 1.467
C4: C3 1.467, C5 1.547, C8 1.515, H14 1.090
C5: C4 1.547, C6 1.538, H15 1.091, H16 1.087
C6: C5 1.538, C7 1.501, H17 1.094, H18 1.088
C7: C6 1.501, C8 1.340, H19 1.082
C8: C4 1.515, C7 1.340, C9 1.463
C9: C8 1.463, O10 1.212, H20 1.105
O10: C9 1.212

Double bonds: C7=C8, C9=O10
Triple bond: C2#C3

SMILES: CC#C[C@@H]1CCC=C1C=O

---

atom  x (Å)   y (Å)   z (Å)
C1    2.290   0.296   -3.055
C2    0.834   0.407   -2.719
O3    -0.072  0.449   -3.509
O4    0.649   0.457   -1.383
C5    -0.719  0.535   -0.970
C6    -0.718  0.585   0.544
O7    -2.057  0.756   1.005
C8    -0.242  -0.703  1.188
O9    -1.112  -1.793  0.838
B10   -0.110  -0.589  2.767
O11   -0.590  -1.577  3.562
O12   0.519   0.489   3.306
H13   2.697   -0.613  -2.617
H14   2.411   0.279   -4.131
H15   2.831   1.138   -2.629
H16   -1.175  1.431   -1.392
H17   -1.265  -0.336  -1.330
H18   -0.078  1.401   0.889
H19   -2.393  1.602   0.703
H20   0.733   -0.944  0.761
H21   -2.009  -1.446  0.896
H22   -0.987  -2.260  3.011
H23   0.562   0.439   4.263

Bonds of each atom but hydrogen, with their lengths:
C1: C2 1.498, H13 1.088, H14 1.083, H15 1.088
C2: C1 1.498, O3 1.203, O4 1.350
O3: C2 1.203
O4: C2 1.350, C5 1.431
C5: O4 1.431, C6 1.515, H16 1.090, H17 1.089
C6: C5 1.515, O7 1.426, C8 1.517, H18 1.093
O7: C6 1.426, H19 0.959
C8: C6 1.517, O9 1.438, B10 1.589, H20 1.091
O9: C8 1.438, H21 0.964
B10: C8 1.589, O11 1.356, O12 1.360
O11: B10 1.356, H22 0.963
O12: B10 1.360, H23 0.959

Double bond: C2=O3

C6 [C@@H]: H18, O7, C8 clockwise seen from C5
C8 [C@H]: H20, O9, B10 anticlockwise seen from C6

SMILES: CC(=O)OC[C@@H](O)[C@H](O)B(O)O

---

atom  x (Å)   y (Å)   z (Å)
C1    -0.877  -3.977  0.271
C2    -1.508  -3.062  -0.464
C3    -2.386  -1.989  0.107
C4    -1.817  -0.625  -0.119
C5    -2.395  0.550   -0.546
C6    -1.385  1.544   -0.556
C7    -0.211  0.954   -0.135
C8    1.121   1.510   0.042
C9    1.461   2.754   -0.497
C10   2.737   3.256   -0.300
N11   3.700   2.619   0.375
C12   3.372   1.431   0.885
C13   2.121   0.844   0.754
N14   -0.499  -0.363  0.135
H15   -0.996  -4.011  1.346
H16   -0.242  -4.724  -0.184
H17   -1.371  -3.049  -1.540
H18   -3.373  -2.021  -0.358
H19   -2.526  -2.169  1.175
H20   -3.431  0.674   -0.809
H21   -1.507  2.581   -0.819
H22   0.742   3.320   -1.073
H23   3.006   4.220   -0.714
H24   4.151   0.919   1.436
H25   1.938   -0.112  1.226
H26   0.174   -1.072  0.363

Bonds of each atom but hydrogen, with their lengths:
C1: C2 1.333, H15 1.082, H16 1.081
C2: C1 1.333, C3 1.499, H17 1.085
C3: C2 1.499, C4 1.495, H18 1.092, H19 1.092
C4: C3 1.495, C5 1.377, N14 1.368
C5: C4 1.377, C6 1.417, H20 1.076
C6: C5 1.417, C7 1.380, H21 1.077
C7: C6 1.380, C8 1.454, N14 1.375
C8: C7 1.454, C9 1.398, C13 1.397
C9: C8 1.398, C10 1.385, H22 1.081
C10: C9 1.385, N11 1.337, H23 1.083
N11: C10 1.337, C12 1.334
C12: N11 1.334, C13 1.388, H24 1.083
C13: C8 1.397, C12 1.388, H25 1.082
N14: C4 1.368, C7 1.375, H26 1.004

Double bond: C1=C2
Aromatic bonds: C4:C5, C4:N14, C5:C6, C6:C7, C7:N14, C8:C9, C8:C13, C9:C10, C10:N11, N11:C12, C12:C13

SMILES: C=CCc1ccc(-c2ccncc2)[nH]1

---

atom  x (Å)   y (Å)   z (Å)
C1    -1.049  2.137   -3.544
C2    -1.119  1.601   -2.327
C3    -1.110  0.125   -2.059
C4    0.000   -0.244  -1.114
C5    1.152   -0.898  -1.538
C6    2.110   -1.168  -0.576
N7    1.962   -0.825  0.705
C8    0.827   -0.192  1.013
C9    0.616   0.200   2.449
C10   -0.531  -0.555  3.055
C11   -0.423  -1.330  4.131
N12   -0.160  0.113   0.162
H13   -1.060  3.208   -3.687
H14   -0.984  1.517   -4.430
H15   -1.180  2.239   -1.453
H16   -2.052  -0.166  -1.590
H17   -1.006  -0.424  -2.996
H18   1.292   -1.182  -2.570
H19   3.030   -1.679  -0.832
H20   0.396   1.270   2.475
H21   1.533   0.014   3.002
H22   -1.485  -0.448  2.554
H23   -1.278  -1.856  4.530
H24   0.523   -1.456  4.641

Bonds of each atom but hydrogen, with their lengths:
C1: C2 1.332, H13 1.081, H14 1.083
C2: C1 1.332, C3 1.500, H15 1.084
C3: C2 1.500, C4 1.504, H16 1.092, H17 1.091
C4: C3 1.504, C5 1.391, N12 1.335
C5: C4 1.391, C6 1.384, H18 1.079
C6: C5 1.384, N7 1.334, H19 1.083
N7: C6 1.334, C8 1.336
C8: N7 1.336, C9 1.503, N12 1.338
C9: C8 1.503, C10 1.501, H20 1.093, H21 1.087
C10: C9 1.501, C11 1.330, H22 1.083
C11: C10 1.330, H23 1.080, H24 1.082
N12: C4 1.335, C8 1.338

Double bonds: C1=C2, C10=C11
Aromatic bonds: C4:C5, C4:N12, C5:C6, C6:N7, N7:C8, C8:N12

SMILES: C=CCc1ccnc(CC=C)n1

---

atom  x (Å)   y (Å)   z (Å)
N1    -1.440  0.532   -3.002
C2    -0.720  0.966   -2.208
C3    0.187   1.494   -1.170
O4    0.699   0.478   -0.353
C5    -0.301  -0.168  0.437
B6    0.410   -1.259  1.347
O7    -0.285  -2.052  2.205
O8    1.750   -1.425  1.297
H9    -0.362  2.238   -0.585
H10   1.030   1.981   -1.654
H11   -1.054  -0.627  -0.215
H12   -0.822  0.576   1.052
H13   -1.231  -1.907  2.192
H14   2.140   -0.824  0.657

Bonds of each atom but hydrogen, with their lengths:
N1: C2 1.156
C2: N1 1.156, C3 1.476
C3: C2 1.476, O4 1.401, H9 1.094, H10 1.087
O4: C3 1.401, C5 1.429
C5: O4 1.429, B6 1.589, H11 1.097, H12 1.097
B6: C5 1.589, O7 1.359, O8 1.351
O7: B6 1.359, H13 0.957
O8: B6 1.351, H14 0.961

Triple bond: N1#C2

SMILES: N#CCOCB(O)O

---

atom  x (Å)   y (Å)   z (Å)
C1    -1.929  4.469   2.087
O2    -2.405  3.746   0.969
C3    -1.900  2.498   0.781
C4    -2.383  1.809   -0.331
C5    -1.926  0.531   -0.606
C6    -0.984  -0.094  0.213
C7    -0.433  -1.453  -0.117
C8    0.967   -1.355  -0.719
O9    1.514   -2.675  -0.899
C10   2.095   -3.218  0.189
C11   2.670   -4.565  -0.131
O12   2.144   -2.673  1.262
C13   0.962   -0.721  -2.073
C14   1.135   0.722   -2.206
O15   2.203   -0.177  -2.517
C16   -0.517  0.605   1.322
C17   -0.963  1.893   1.615
H18   -2.161  3.953   3.019
H19   -0.852  4.632   2.022
H20   -2.442  5.424   2.065
H21   -3.115  2.292   -0.963
H22   -2.307  0.008   -1.475
H23   -0.366  -2.064  0.782
H24   -1.087  -1.968  -0.824
H25   1.624   -0.794  -0.056
H26   1.906   -5.197  -0.579
H27   3.055   -5.017  0.775
H28   3.471   -4.448  -0.858
H29   0.409   -1.253  -2.840
H30   1.280   1.317   -1.312
H31   0.701   1.233   -3.056
H32   0.213   0.140   1.974
H33   -0.578  2.402   2.484

Bonds of each atom but hydrogen, with their lengths:
C1: O2 1.414, H18 1.090, H19 1.091, H20 1.084
O2: C1 1.414, C3 1.359
C3: O2 1.359, C4 1.394, C17 1.393
C4: C3 1.394, C5 1.385, H21 1.081
C5: C4 1.385, C6 1.396, H22 1.083
C6: C5 1.396, C7 1.503, C16 1.392
C7: C6 1.503, C8 1.527, H23 1.089, H24 1.092
C8: C7 1.527, O9 1.440, C13 1.495, H25 1.089
O9: C8 1.440, C10 1.348
C10: O9 1.348, C11 1.499, O12 1.204
C11: C10 1.499, H26 1.088, H27 1.083, H28 1.088
O12: C10 1.204
C13: C8 1.495, C14 1.459, O15 1.426, H29 1.085
C14: C13 1.459, O15 1.430, H30 1.084, H31 1.083
O15: C13 1.426, C14 1.430
C16: C6 1.392, C17 1.394, H32 1.084
C17: C3 1.393, C16 1.394, H33 1.078

Double bond: C10=O12
Aromatic bonds: C3:C4, C3:C17, C4:C5, C5:C6, C6:C16, C16:C17

C8 [C@@H]: H25, O9, C13 clockwise seen from C7

SMILES: COc1ccc(C[C@@H](OC(C)=O)[C@H]2CO2)cc1